Calculated interaction energies of O=C(S)CS and N, S···N (isolated molecules, molecules kept rigid in the shapes that they have in contact, zero with the same shapes far apart, from a machine-learned potential, ±0.4 kJ/mol)

| distance (Å) | energy (kJ/mol) |
| --- | --- |
| 2.93 | -15.3 |
| 3.13 | -27.2 |
| 3.33 | -30.0 |
| 3.53 | -28.3 |
| 3.73 | -24.8 |
| 4.03 | -18.9 |
| 4.33 | -13.9 |
| 4.83 | -8.1 |
| 5.33 | -4.7 |
| 6.33 | -1.8 |
| 7.33 | -0.7 |
| 9.33 | -0.2 |